# Electron affinities of radicals (computed, isolated molecules, 298.15 K, from a machine-learned potential, ±0.02 eV)

radical	anion	electron affinity (eV)
[C]#CCNC(=O)C(C=O)CC(C)C	[C-]#CCNC(=O)C(C=O)CC(C)C	3.464
C#CC[N]C(=O)C(C=O)CC(C)C	C#CC[N-]C(=O)C(C=O)CC(C)C	3.495
C#CCNC(=O)[C](C=O)CC(C)C	C#CCNC(=O)[C-](C=O)CC(C)C	2.811
O=C[CH]OC(=O)CS	O=C[CH-]OC(=O)CS	2.201
O=CCOC(=O)[CH]S	O=CCOC(=O)[CH-]S	2.092
O=CCOC(=O)C[S]	O=CCOC(=O)C[S-]	2.697